Molecules relaxed and distorted, computed positions (Å). Atoms in the order of the SMILES, hydrogens last

# CSc1cccnc1-c1ccc(C(F)(F)F)cc1

0.50 eV higher:
C1: at (1.97, -1.86, -0.70)
S2: at (2.84, -0.35, -0.20)
C3: at (1.98, 0.05, 1.28)
C4: at (2.72, 0.15, 2.44)
C5: at (2.09, 0.49, 3.65)
C6: at (0.72, 0.68, 3.67)
N7: at (0.00, 0.56, 2.52)
C8: at (0.60, 0.35, 1.32)
C9: at (-0.29, 0.32, 0.16)
C10: at (-1.49, -0.30, 0.24)
C11: at (-2.43, -0.30, -0.78)
C12: at (-2.08, 0.36, -1.97)
C13: at (-3.02, 0.37, -3.16)
F14: at (-4.28, 0.20, -2.77)
F15: at (-2.90, 1.42, -3.93)
F16: at (-2.71, -0.70, -3.97)
C17: at (-0.89, 1.09, -2.10)
C18: at (-0.01, 1.01, -0.98)
H19: at (2.04, -2.62, 0.06)
H20: at (0.94, -1.67, -0.95)
H21: at (2.48, -2.21, -1.59)
H22: at (3.74, -0.05, 2.44)
H23: at (2.63, 0.52, 4.56)
H24: at (0.16, 0.88, 4.53)
H25: at (-1.76, -0.90, 1.15)
H26: at (-3.33, -0.86, -0.77)
H27: at (-0.61, 1.62, -2.97)
H28: at (0.92, 1.59, -1.05)

Relaxed:
C1: at (1.97, -1.85, -0.71)
S2: at (2.84, -0.35, -0.21)
C3: at (1.98, 0.07, 1.27)
C4: at (2.72, 0.15, 2.45)
C5: at (2.09, 0.47, 3.64)
C6: at (0.71, 0.66, 3.62)
N7: at (-0.02, 0.59, 2.51)
C8: at (0.59, 0.34, 1.34)
C9: at (-0.31, 0.35, 0.17)
C10: at (-1.53, -0.32, 0.25)
C11: at (-2.41, -0.32, -0.83)
C12: at (-2.08, 0.37, -1.98)
C13: at (-3.00, 0.33, -3.17)
F14: at (-4.28, 0.21, -2.80)
F15: at (-2.90, 1.44, -3.91)
F16: at (-2.73, -0.70, -3.97)
C17: at (-0.87, 1.07, -2.07)
C18: at (0.01, 1.05, -1.00)
H19: at (2.03, -2.60, 0.07)
H20: at (0.93, -1.64, -0.96)
H21: at (2.49, -2.22, -1.60)
H22: at (3.78, -0.05, 2.41)
H23: at (2.64, 0.54, 4.56)
H24: at (0.17, 0.87, 4.53)
H25: at (-1.78, -0.84, 1.16)
H26: at (-3.35, -0.85, -0.76)
H27: at (-0.63, 1.62, -2.96)
H28: at (0.94, 1.59, -1.06)

# CP(C)(=O)/C=C\CCl

0.82 eV higher:
C1: at (-1.62, -1.30, -1.01)
P2: at (-0.42, -0.73, 0.15)
C3: at (0.83, -2.01, 0.16)
O4: at (-0.96, -0.38, 1.55)
C5: at (0.29, 0.64, -0.73)
C6: at (0.58, 1.85, -0.22)
C7: at (0.32, 2.37, 1.15)
Cl8: at (1.93, 2.82, 1.97)
H9: at (-1.23, -1.50, -2.00)
H10: at (-2.10, -2.26, -0.65)
H11: at (-2.46, -0.63, -1.10)
H12: at (1.20, -2.10, -0.89)
H13: at (1.66, -1.61, 0.75)
H14: at (0.52, -2.87, 0.51)
H15: at (0.61, 0.53, -1.75)
H16: at (1.14, 2.68, -0.84)
H17: at (-0.34, 3.18, 1.21)
H18: at (-0.04, 1.54, 1.82)

Relaxed:
C1: at (-1.66, -1.32, -1.01)
P2: at (-0.41, -0.72, 0.14)
C3: at (0.88, -1.98, 0.12)
O4: at (-0.93, -0.43, 1.49)
C5: at (0.34, 0.66, -0.72)
C6: at (0.61, 1.87, -0.22)
C7: at (0.34, 2.32, 1.18)
Cl8: at (1.90, 2.83, 1.92)
H9: at (-1.23, -1.53, -1.99)
H10: at (-2.09, -2.23, -0.60)
H11: at (-2.44, -0.57, -1.10)
H12: at (1.25, -2.16, -0.88)
H13: at (1.69, -1.65, 0.76)
H14: at (0.46, -2.91, 0.53)
H15: at (0.60, 0.48, -1.76)
H16: at (1.08, 2.61, -0.86)
H17: at (-0.30, 3.20, 1.19)
H18: at (-0.08, 1.54, 1.80)

# COc1ccc(C[C@@](O)(C#N)[C@H]2CO2)cc1

6.00 eV higher:
C1: at (3.50, 0.63, 3.32)
O2: at (2.64, -0.74, 2.68)
C3: at (1.50, -0.42, 2.04)
C4: at (1.05, 0.90, 1.97)
C5: at (-0.21, 0.95, 1.20)
C6: at (-0.73, -0.02, 0.52)
C7: at (-1.93, 0.09, -0.29)
C8: at (-1.74, 0.58, -1.83)
O9: at (-3.02, 0.47, -2.42)
C10: at (-1.13, 1.89, -1.77)
N11: at (-0.63, 2.96, -1.80)
C12: at (-0.84, -0.59, -2.31)
C13: at (-1.23, -1.70, -3.12)
O14: at (-0.83, -0.60, -3.77)
C15: at (-0.05, -1.26, 0.58)
C16: at (0.93, -1.37, 1.44)
H17: at (3.75, 1.30, 2.68)
H18: at (2.82, 0.93, 4.01)
H19: at (4.35, 0.17, 3.73)
H20: at (1.41, 1.81, 2.28)
H21: at (-0.67, 2.14, 0.96)
H22: at (-2.44, -1.00, -0.32)
H23: at (-2.60, 0.77, 0.24)
H24: at (-2.77, 0.54, -3.42)
H25: at (0.39, -0.31, -2.23)
H26: at (-2.19, -1.88, -3.06)
H27: at (-0.46, -2.50, -3.27)
H28: at (-0.62, -2.20, 0.12)
H29: at (1.50, -2.42, 1.52)

Relaxed:
C1: at (3.40, 0.55, 3.32)
O2: at (2.78, -0.57, 2.70)
C3: at (1.64, -0.33, 2.01)
C4: at (1.04, 0.92, 1.88)
C5: at (-0.14, 1.04, 1.14)
C6: at (-0.73, -0.06, 0.53)
C7: at (-1.98, 0.08, -0.30)
C8: at (-1.71, 0.53, -1.75)
O9: at (-2.94, 0.50, -2.42)
C10: at (-1.17, 1.92, -1.75)
N11: at (-0.75, 2.99, -1.75)
C12: at (-0.70, -0.37, -2.44)
C13: at (-1.14, -1.61, -3.06)
O14: at (-0.86, -0.44, -3.85)
C15: at (-0.11, -1.30, 0.68)
C16: at (1.05, -1.45, 1.40)
H17: at (3.68, 1.30, 2.58)
H18: at (2.74, 0.99, 4.07)
H19: at (4.29, 0.17, 3.80)
H20: at (1.46, 1.79, 2.34)
H21: at (-0.60, 2.02, 1.05)
H22: at (-2.50, -0.87, -0.38)
H23: at (-2.67, 0.80, 0.14)
H24: at (-2.74, 0.54, -3.37)
H25: at (0.32, -0.28, -2.10)
H26: at (-2.19, -1.88, -3.02)
H27: at (-0.43, -2.41, -3.19)
H28: at (-0.56, -2.18, 0.22)
H29: at (1.53, -2.41, 1.52)

# O=[N+]([O-])/C=C(/S)C1CC1

6.86 eV higher:
O1: at (0.50, 1.13, 2.35)
N2: at (-0.14, -0.02, 2.62)
O3: at (-0.52, -0.11, 3.70)
C4: at (-0.47, -0.93, 1.36)
C5: at (-0.40, -0.71, 0.32)
S6: at (-0.71, -1.91, -0.80)
C7: at (0.04, 0.70, -0.41)
C8: at (-0.16, 0.93, -2.00)
C9: at (1.13, 0.56, -1.32)
H10: at (-0.90, -1.71, 1.92)
H11: at (-0.83, -2.90, 0.00)
H12: at (-0.23, 1.50, 0.27)
H13: at (-0.39, 1.95, -2.18)
H14: at (-0.89, 0.30, -2.48)
H15: at (1.91, 1.52, -1.29)
H16: at (1.64, -0.15, -1.61)

Relaxed:
O1: at (0.36, 1.13, 2.33)
N2: at (-0.20, 0.07, 2.57)
O3: at (-0.53, -0.30, 3.69)
C4: at (-0.51, -0.85, 1.50)
C5: at (-0.38, -0.60, 0.18)
S6: at (-0.76, -1.89, -0.96)
C7: at (0.04, 0.67, -0.44)
C8: at (-0.15, 0.92, -1.91)
C9: at (1.23, 0.67, -1.39)
H10: at (-0.88, -1.78, 1.90)
H11: at (-0.76, -2.88, -0.06)
H12: at (-0.02, 1.52, 0.21)
H13: at (-0.42, 1.93, -2.18)
H14: at (-0.60, 0.16, -2.52)
H15: at (1.91, 1.50, -1.29)
H16: at (1.67, -0.29, -1.61)

# C=C(C)/C=C\N(C)COC

1.83 eV higher:
C1: at (-1.56, -1.25, -0.83)
C2: at (-0.49, -1.85, -0.40)
C3: at (-0.65, -3.38, 0.16)
C4: at (0.85, -1.37, -0.12)
C5: at (1.25, -0.04, 0.22)
N6: at (0.54, 0.83, 0.88)
C7: at (-0.77, 0.56, 1.46)
C8: at (0.96, 2.22, 0.88)
O9: at (0.35, 2.97, -0.24)
C10: at (0.55, 2.54, -1.42)
H11: at (-1.37, -0.29, -1.31)
H12: at (-2.58, -1.75, -1.07)
H13: at (-0.46, -3.39, 1.21)
H14: at (-1.65, -3.74, -0.16)
H15: at (0.09, -3.90, -0.32)
H16: at (1.63, -1.94, -0.54)
H17: at (2.28, 0.11, 0.04)
H18: at (-0.75, -0.41, 1.87)
H19: at (-0.97, 1.32, 2.28)
H20: at (-1.57, 0.65, 0.72)
H21: at (2.05, 2.21, 0.63)
H22: at (0.77, 2.66, 1.80)
H23: at (0.18, 1.56, -1.69)
H24: at (1.61, 2.61, -1.71)
H25: at (0.04, 3.30, -2.08)

Relaxed:
C1: at (-1.53, -1.30, -0.92)
C2: at (-0.51, -1.94, -0.34)
C3: at (-0.65, -3.37, 0.13)
C4: at (0.83, -1.36, -0.21)
C5: at (1.21, -0.13, 0.21)
N6: at (0.50, 0.85, 0.87)
C7: at (-0.80, 0.61, 1.45)
C8: at (0.95, 2.20, 0.80)
O9: at (0.28, 3.00, -0.16)
C10: at (0.55, 2.59, -1.48)
H11: at (-1.42, -0.30, -1.32)
H12: at (-2.50, -1.77, -1.03)
H13: at (-0.49, -3.43, 1.20)
H14: at (-1.63, -3.77, -0.11)
H15: at (0.10, -4.00, -0.35)
H16: at (1.64, -2.00, -0.53)
H17: at (2.25, 0.13, 0.08)
H18: at (-0.82, -0.40, 1.87)
H19: at (-0.95, 1.33, 2.26)
H20: at (-1.62, 0.70, 0.74)
H21: at (2.02, 2.19, 0.59)
H22: at (0.75, 2.70, 1.75)
H23: at (0.16, 1.59, -1.68)
H24: at (1.62, 2.59, -1.68)
H25: at (0.06, 3.30, -2.14)

# Cc1ccc(-c2ccnc(S(C)(=O)=O)n2)cc1

1.03 eV higher:
C1: at (4.68, -0.17, -2.39)
C2: at (3.38, 0.04, -1.67)
C3: at (2.60, -1.04, -1.27)
C4: at (1.38, -0.85, -0.63)
C5: at (0.93, 0.44, -0.35)
C6: at (-0.36, 0.62, 0.34)
C7: at (-0.77, 1.84, 0.90)
C8: at (-2.00, 1.89, 1.52)
N9: at (-2.80, 0.82, 1.62)
C10: at (-2.31, -0.28, 1.07)
S11: at (-3.29, -1.78, 1.16)
C12: at (-4.74, -1.27, 2.02)
O13: at (-2.58, -2.71, 1.98)
O14: at (-3.66, -2.13, -0.18)
N15: at (-1.16, -0.45, 0.44)
C16: at (1.71, 1.53, -0.75)
C17: at (2.92, 1.33, -1.40)
H18: at (4.51, -0.29, -3.46)
H19: at (5.35, 0.67, -2.25)
H20: at (5.18, -1.08, -2.04)
H21: at (2.94, -2.05, -1.46)
H22: at (0.78, -1.70, -0.32)
H23: at (-0.15, 2.72, 0.86)
H24: at (-2.48, 3.08, 2.10)
H25: at (-4.47, -0.93, 3.01)
H26: at (-5.35, -2.17, 2.07)
H27: at (-5.25, -0.50, 1.46)
H28: at (1.37, 2.54, -0.57)
H29: at (3.51, 2.18, -1.70)

Relaxed:
C1: at (4.68, -0.17, -2.39)
C2: at (3.38, 0.04, -1.67)
C3: at (2.60, -1.04, -1.27)
C4: at (1.38, -0.85, -0.63)
C5: at (0.93, 0.44, -0.35)
C6: at (-0.36, 0.62, 0.34)
C7: at (-0.77, 1.84, 0.90)
C8: at (-2.00, 1.89, 1.52)
N9: at (-2.80, 0.82, 1.62)
C10: at (-2.31, -0.28, 1.07)
S11: at (-3.29, -1.78, 1.16)
C12: at (-4.74, -1.27, 2.02)
O13: at (-2.58, -2.71, 1.98)
O14: at (-3.66, -2.13, -0.18)
N15: at (-1.16, -0.45, 0.44)
C16: at (1.71, 1.53, -0.75)
C17: at (2.92, 1.33, -1.40)
H18: at (4.51, -0.29, -3.46)
H19: at (5.35, 0.67, -2.25)
H20: at (5.18, -1.08, -2.04)
H21: at (2.94, -2.05, -1.46)
H22: at (0.78, -1.70, -0.32)
H23: at (-0.15, 2.72, 0.86)
H24: at (-2.37, 2.80, 1.97)
H25: at (-4.47, -0.93, 3.01)
H26: at (-5.35, -2.17, 2.07)
H27: at (-5.25, -0.50, 1.46)
H28: at (1.37, 2.54, -0.57)
H29: at (3.51, 2.18, -1.70)